Isomers, calculated (isolated molecules, 298.15 K)

**C7H13NO2 (±0.009 eV)**

isomer	ΔH relative to the lowest isomer listed (eV)
CN(C)[C@@H]1CO[C@@H](C=O)C1	0.000
CN(C)[C@@H]1CO[C@H](C=O)C1	0.011

**C6H10N3O2PS (±0.02 eV)**

isomer	ΔH relative to the lowest isomer listed (eV)
CP(C)NS(=O)(=O)c1cncnc1	0.000
CP(C)CS(=O)(=O)c1cncnn1	1.658